Enthalpies of isomers (computed, gas phase, 298.15 K):

**C10H13Cl2N3O2S (±0.3 kcal/mol)**

isomer: enthalpy above the lowest of these (kcal/mol)
C=C[C@](O[C@H](C)Cl)(c1nnno1)[C@H]1SCC[C@H]1Cl: 3.9
C=C[C@](O[C@H](C)Cl)(c1nnno1)[C@@H]1SCC[C@@H]1Cl: 2.0
C=C[C@](O[C@H](C)Cl)(c1nnno1)[C@H]1SCC[C@@H]1Cl: 0.5
C=C[C@](O[C@H](C)Cl)(c1nnno1)[C@@H]1SCC[C@H]1Cl: 0.0

**C4H10FN (±0.3 kcal/mol)**

CN(C)CCF: 23.4
C[C@H](F)N(C)C: 12.6
NCCCCF: 12.3
C[C@H](CN)CF: 10.6
CCCNCF: 10.3
CC[C@H](N)CF: 8.8
C[C@H](N)CCF: 8.8
CC[C@H](F)CN: 7.1
C[C@H](F)CCN: 7.1
CC(C)(N)CF: 5.1
CC(C)(F)CN: 2.1
CCC[C@H](N)F: 0.0

**C11H10N8O (±0.9 kcal/mol)**

CN(C)c1cc2cncc(/N=N/c3nnon3)c2cn1: 106.4
O=C(c1nn[nH]n1)[C@H]1C[C@@H]1/C=C/N=N/c1ncccn1: 100.5
Cc1ncnc(O)c1CCc1nnc2nnncc2n1: 64.8
Nc1nc2[nH]nnc2cc1NC(=O)Nc1ccncc1: 0.0

**C12H19N3O2S (±0.8 kcal/mol)**

CCC#C[C@H](N)[C@]1([N+](=O)[O-])CNC[C@@H]2CCS[C@H]21: 81.2
O=C(O[C@H]1CN[C@H]2NCC[C@H]21)[C@@H]1CN[C@H]2SC[C@H]21: 0.0

**C5H8F3NO2 (±0.5 kcal/mol)**

C[C@H](CCC(F)(F)F)[N+](=O)[O-]: 68.5
COC/C(CC(F)(F)F)=N/O: 64.3
OCCC/C(=N\O)C(F)(F)F: 59.5
CC/C(COC(F)(F)F)=N\O: 53.5
N[C@H](COC(F)(F)F)[C@@H]1CO1: 48.0
COCC(=N)COC(F)(F)F: 41.9
CN(C)C(=O)COC(F)(F)F: 20.6
CC(=O)C[C@H](N)OC(F)(F)F: 12.6
CC(=O)[C@](N)(O)CC(F)(F)F: 11.9
COC(=O)[C@H](N)CC(F)(F)F: 11.7
CC(=O)OC[C@H](N)C(F)(F)F: 8.7
CC(=O)N[C@H](O)CC(F)(F)F: 0.0

**C10H13NO2 (±0.2 kcal/mol)**

OCC/C=N\COc1ccccc1: 7.0
OCC/C=N/COc1ccccc1: 0.0

**C6H8F3N3 (±0.5 kcal/mol)**

CC(C)c1cnnn1C(F)(F)F: 21.5
CN(C)c1c[nH]c(C(F)(F)F)n1: 5.6
Cn1c(CN)cnc1C(F)(F)F: 1.9
CC(C)n1cnc(C(F)(F)F)n1: 0.0

**C6H8F2O3 (±0.2 kcal/mol)**

O=C(O)C/C=C\[C@H](O)C(F)F: 0.2
O=C(O)C/C=C/[C@H](O)C(F)F: 0.0